Relaxed molecules, calculated positions (Å). Atoms in the order of the SMILES, hydrogens last

**C=C/C=C/[C@H](OC=C)c1ccc(Cl)cc1**

Positions:
C1 -0.512 4.202 1.516
C2 -0.648 2.965 2.006
C3 -0.458 1.764 1.208
C4 -0.584 0.530 1.708
C5 -0.430 -0.747 0.934
O6 0.490 -1.541 1.685
C7 0.511 -2.872 1.420
C8 -0.176 -3.542 0.495
C9 0.027 -0.543 -0.489
C10 -0.909 -0.452 -1.515
C11 -0.509 -0.224 -2.827
C12 0.844 -0.094 -3.103
Cl13 1.359 0.178 -4.734
C14 1.795 -0.183 -2.094
C15 1.379 -0.404 -0.788
H16 -0.249 4.365 0.479
H17 -0.659 5.072 2.136
H18 -0.911 2.824 3.048
H19 -0.207 1.903 0.162
H20 -0.828 0.393 2.755
H21 -1.395 -1.268 0.923
H22 1.195 -3.369 2.093
H23 -0.841 -3.076 -0.213
H24 -0.042 -4.610 0.439
H25 -1.962 -0.560 -1.291
H26 -1.232 -0.155 -3.626
H27 2.844 -0.079 -2.333
H28 2.109 -0.477 0.006

**C#C/C(O)=C\C(=O)CP(C)C**

Positions:
C1 1.254 3.735 -0.117
C2 0.436 2.950 0.298
C3 -0.557 2.150 0.936
O4 -1.041 2.651 2.105
C5 -1.041 0.977 0.487
C6 -0.603 0.337 -0.764
O7 0.268 0.806 -1.479
C8 -1.261 -0.971 -1.101
P9 -0.319 -2.473 -0.527
C10 1.311 -2.171 -1.308
C11 0.096 -2.020 1.207
H12 1.982 4.386 -0.534
H13 -0.606 3.490 2.279
H14 -1.801 0.495 1.085
H15 -1.332 -1.061 -2.185
H16 -2.262 -1.038 -0.676
H17 1.685 -1.164 -1.125
H18 1.235 -2.326 -2.383
H19 2.016 -2.901 -0.910
H20 -0.814 -1.943 1.801
H21 0.654 -1.088 1.287
H22 0.697 -2.826 1.625

**CC(=O)CC[C@H](Br)CN**

Positions:
C1 2.109 -1.517 1.069
C2 0.699 -1.004 0.976
O3 0.200 -0.351 1.869
C4 -0.063 -1.382 -0.275
C5 -1.314 -0.562 -0.555
C6 -1.087 0.777 -1.241
Br7 -0.234 0.500 -2.991
C8 -0.259 1.789 -0.466
N9 -0.979 2.156 0.745
H10 2.504 -1.353 2.067
H11 2.726 -0.989 0.340
H12 2.150 -2.576 0.814
H13 -0.338 -2.431 -0.133
H14 0.618 -1.371 -1.128
H15 -1.991 -1.147 -1.175
H16 -1.831 -0.358 0.385
H17 -2.046 1.224 -1.483
H18 -0.140 2.674 -1.087
H19 0.746 1.386 -0.288
H20 -0.667 3.056 1.081
H21 -0.802 1.478 1.475